# Bonds broken and formed, computed (isolated molecules, 298.15 K, bond dissociation enthalpies in kcal/mol, ±0.5 kcal/mol)

CC(=O)c1csc(F)n1 + Cl -> O=C(CCl)c1csc(F)n1 + [H][H]
Broken: C-H in CC(=O)c1csc(F)n1 95.6, Cl-H in Cl 103.0
Formed: C-Cl in O=C(CCl)c1csc(F)n1 74.3, H-H in [H][H] 104.1
ΔH = 198.6 - 178.4 = 20.2 kcal/mol

CC(=O)c1csc(N(C)C)n1 + Cl -> CC(=O)c1csc(Cl)n1 + CNC
Broken: C-N in CC(=O)c1csc(N(C)C)n1 100.3, Cl-H in Cl 103.0
Formed: C-Cl in CC(=O)c1csc(Cl)n1 93.2, N-H in CNC 93.8
ΔH = 203.3 - 187.0 = 16.3 kcal/mol

CC(=O)c1cscn1 + Cl -> CCl + O=Cc1cscn1
Broken: C-C in CC(=O)c1cscn1 88.2, Cl-H in Cl 103.0
Formed: C-Cl in CCl 83.6, C-H in O=Cc1cscn1 92.5
ΔH = 191.2 - 176.1 = 15.1 kcal/mol

CC(=O)c1nc(Br)cs1 + N -> NBr + CC(=O)c1nccs1
Broken: Br-C in CC(=O)c1nc(Br)cs1 81.9, N-H in N 107.2
Formed: Br-N in NBr 52.1, C-H in CC(=O)c1nccs1 114.7
ΔH = 189.1 - 166.8 = 22.3 kcal/mol